Relaxed molecules: calculated positions (Å); atoms in the order of the SMILES, hydrogens last

C=CCC[C@@H](O)[C@@H](O)c1cccs1

atom	x (Å)	y (Å)	z (Å)
C1	0.597	4.238	1.174
C2	-0.198	3.297	0.664
C3	0.166	2.428	-0.499
C4	0.420	0.968	-0.108
C5	-0.785	0.301	0.520
O6	-1.859	0.361	-0.403
C7	-0.518	-1.147	0.917
O8	-1.762	-1.609	1.448
C9	-0.020	-2.027	-0.184
C10	1.097	-2.819	-0.136
C11	1.304	-3.568	-1.325
C12	0.328	-3.334	-2.251
S13	-0.825	-2.197	-1.698
H14	1.573	4.436	0.748
H15	0.295	4.837	2.021
H16	-1.172	3.136	1.111
H17	-0.635	2.448	-1.238
H18	1.065	2.824	-0.975
H19	0.707	0.405	-0.997
H20	1.251	0.918	0.600
H21	-1.062	0.824	1.442
H22	-2.582	-0.134	-0.006
H23	0.246	-1.151	1.702
H24	-1.741	-2.568	1.466
H25	1.746	-2.856	0.727
H26	2.128	-4.245	-1.482
H27	0.232	-3.763	-3.235

CC(=O)[C@@H](O)S

atom	x (Å)	y (Å)	z (Å)
C1	-0.368	1.496	0.604
C2	0.468	0.317	0.213
O3	1.575	0.103	0.660
C4	-0.090	-0.661	-0.814
O5	0.931	-1.376	-1.413
S6	-1.326	-1.702	0.055
H7	-1.414	1.215	0.705
H8	0.006	1.926	1.527
H9	-0.293	2.240	-0.191
H10	-0.675	-0.141	-1.572
H11	1.678	-1.325	-0.800
H12	-0.494	-2.094	1.027

O=C(O)[C@@H]1C[C@H]1/C=C\F

atom	x (Å)	y (Å)	z (Å)
O1	1.909	1.560	-1.295
C2	1.796	0.996	-0.235
O3	2.631	1.218	0.800
C4	0.755	0.005	0.096
C5	0.247	-0.853	-1.034
C6	-0.614	0.256	-0.522
C7	-1.850	0.021	0.253
C8	-2.101	-0.956	1.115
F9	-1.192	-1.908	1.407
H10	3.269	1.874	0.490
H11	0.785	-0.419	1.086
H12	0.716	-0.696	-1.993
H13	-0.026	-1.863	-0.781
H14	-0.638	1.132	-1.154
H15	-2.661	0.721	0.113
H16	-3.024	-1.087	1.656

C[S@@](=O)/C=C\C(=O)CCC(=O)O

atom	x (Å)	y (Å)	z (Å)
C1	-2.445	-0.871	-1.819
S2	-2.617	0.845	-1.287
O3	-4.051	1.188	-1.430
C4	-2.418	0.515	0.461
C5	-1.273	0.439	1.147
C6	0.046	0.518	0.485
O7	0.146	0.450	-0.726
C8	1.251	0.708	1.376
C9	2.549	0.576	0.610
C10	2.745	-0.830	0.115
O11	2.109	-1.788	0.471
O12	3.753	-0.912	-0.771
H13	-2.635	-0.868	-2.889
H14	-3.202	-1.460	-1.306
H15	-1.439	-1.216	-1.605
H16	-3.387	0.486	0.949
H17	-1.299	0.330	2.223
H18	1.197	-0.028	2.180
H19	1.171	1.693	1.843
H20	3.402	0.822	1.243
H21	2.577	1.247	-0.246
H22	3.822	-1.842	-1.023